Tautomeric equilibria, calculated (isolated molecules, 298.15 K, ±1.9 kJ/mol)

tautomer A	tautomer B	ΔH (A to B) (kJ/mol)	ΔG (A to B) (kJ/mol)	B at equilibrium (%)
CC(=O)c1ccc(Cc2ccccc2)cn1	C=C(O)c1ccc(Cc2ccccc2)cn1	34.6	38.3	<1
CC(=O)c1ccc(Cc2ccccc2)cn1	CC(=O)C1C=CC(=Cc2ccccc2)C=N1	113.5	114.1	<1
CC(=O)c1ccc(Cc2ccccc2)cn1	C=C(O)C1C=CC(=Cc2ccccc2)C=N1	158.1	161.8	<1
CC(=O)c1ccc(Cc2ccccc2)cn1	CC(O)=c1ccc(=Cc2ccccc2)cn1	85.6	88.1	<1
CC(=O)Oc1cc2ccc(CO)cc2o1	C=C(O)Oc1cc2ccc(CO)cc2o1	109.5	110.7	<1
OCc1cc(-c2ccccc2)n[nH]1	OCc1cc(-c2ccccc2)[nH]n1	0.8	0.0	50
N#CC(O)=CC(=O)CCCl	N#CC(=O)CC(=O)CCCl	23.6	18.7	<1
N#CC(O)=CC(=O)CCCl	N#CC(=O)CC(O)=CCCl	56.4	53.7	<1
N#CC(O)=CC(=O)CCCl	N#CC(O)=CC(O)=CCCl	50.8	52.1	<1
N#CC(O)=CC(=O)CCCl	N#CC(=O)C=C(O)CCCl	0.3	2.1	30
COCC(=O)CCC=O	COCC(=O)CC=CO	30.1	35.6	<1
COCC(=O)CCC=O	COC=C(O)CC=CO	65.0	68.3	<1
COCC(=O)CCC=O	COCC(O)=CCC=O	39.1	40.6	<1
COCC(=O)CCC=O	COCC(O)=CC=CO	53.6	58.3	<1
CC(=O)OC1COC(S(C)(=O)=O)C1	C=C(O)OC1COC(S(C)(=O)=O)C1	111.4	114.4	<1
CC(=O)NC(C)CBr	C=C(O)NC(C)CBr	106.2	108.7	<1
CC(=O)NC(C)CBr	CC(O)=NC(C)CBr	53.9	54.6	<1
CC(=O)Oc1csc(OC(C)=O)n1	C=C(O)Oc1csc(OC(=C)O)n1	192.9	198.3	<1
CC(=O)Oc1csc(OC(C)=O)n1	C=C(O)Oc1csc(OC(C)=O)n1	102.8	105.9	<1
CC(=O)Oc1csc(OC(C)=O)n1	C=C(O)Oc1nc(OC(C)=O)cs1	87.1	91.2	<1
CC(C)CNC(=O)C(C)N	CC(C)CN=C(O)C(C)N	56.6	57.2	<1
CC(C)CNC(=O)C(C)N	CC(=N)C(O)NCC(C)C	86.9	87.6	<1
CC(C)CNC(=O)C(C)N	C=C(N)C(O)NCC(C)C	111.3	112.6	<1
CC(C)CNC(=O)C(C)N	CC(N)=C(O)NCC(C)C	110.3	109.3	<1
CC(C)c1cc(O)ccn1	CC(C)=C1C=C(O)CC=N1	103.5	98.3	<1
CC(C)c1cc(O)ccn1	CC(C)=C1CC(O)=CC=N1	109.9	104.4	<1
CC(C)c1cc(O)ccn1	CC(C)c1cc(=O)cc[nH]1	15.1	14.3	<1
O=C(O)CN1C=CC=CC1	OC(O)=CN1C=CC=CC1	86.8	86.5	<1
CC(=S)OCS(C)(=O)=O	C=C(S)OCS(C)(=O)=O	57.2	58.6	<1